## Calculated conformers (gas phase, atoms numbered as in the SMILES, hydrogens last, from a machine-learned potential, ±0.004 eV)

### CC(C)/C=C\[C@H]1C[C@@H]1C=O

conformer	shape	ΔE (eV)
1	C1-C2-C4-C5 -125°; C4-C5-C6-C7 153°; C7-C8-C9-O10 -28°	0.000
2	C1-C2-C4-C5 123°; C4-C5-C6-C7 51°; C7-C8-C9-O10 -32°	0.068
3	C1-C2-C4-C5 -119°; C4-C5-C6-C7 -35°; C7-C8-C9-O10 -28°	0.142

### CC(C)/C=C/[C@H]1C[C@H]1CF

conformer	shape	ΔE (eV)
1	C1-C2-C4-C5 -120°; C4-C5-C6-C7 22°; C7-C8-C9-F10 -78°	0.000
2	C1-C2-C4-C5 -2°; C4-C5-C6-C7 152°; C7-C8-C9-F10 -84°	0.003
3	C1-C2-C4-C5 118°; C4-C5-C6-C7 -117°; C7-C8-C9-F10 159°	0.020
4	C1-C2-C4-C5 -122°; C4-C5-C6-C7 -119°; C7-C8-C9-F10 159°	0.034
5	C1-C2-C4-C5 1°; C4-C5-C6-C7 -141°; C7-C8-C9-F10 -85°	0.083

### CC(C)/C=C/[C@H]1C[C@@H]1CF

conformer	shape	ΔE (eV)
1	C1-C2-C4-C5 -120°; C4-C5-C6-C7 146°; C7-C8-C9-F10 81°	0.000
2	C1-C2-C4-C5 -118°; C4-C5-C6-C7 -98°; C7-C8-C9-F10 -152°	0.043
3	C1-C2-C4-C5 -121°; C4-C5-C6-C7 -31°; C7-C8-C9-F10 -150°	0.069

### CC(C)/C=C\[C@H]1C[C@H]1CF

conformer	shape	ΔE (eV)
1	C1-C2-C4-C5 -108°; C4-C5-C6-C7 -159°; C7-C8-C9-F10 155°	0.000
2	C1-C2-C4-C5 -121°; C4-C5-C6-C7 58°; C7-C8-C9-F10 151°	0.017
3	C1-C2-C4-C5 121°; C4-C5-C6-C7 153°; C7-C8-C9-F10 13°	0.048
4	C1-C2-C4-C5 121°; C4-C5-C6-C7 53°; C7-C8-C9-F10 -81°	0.050

### CC(C)/C=C\[C@H]1C[C@@H]1CF

conformer	shape	ΔE (eV)
1	C1-C2-C4-C5 -124°; C4-C5-C6-C7 -147°; C7-C8-C9-F10 -150°	0.000
2	C1-C2-C4-C5 -117°; C4-C5-C6-C7 75°; C7-C8-C9-F10 80°	0.035
3	C1-C2-C4-C5 64°; C4-C5-C6-C7 144°; C7-C8-C9-F10 81°	0.081
4	C1-C2-C4-C5 -8°; C4-C5-C6-C7 151°; C7-C8-C9-F10 -148°	0.099
5	C1-C2-C4-C5 124°; C4-C5-C6-C7 -38°; C7-C8-C9-F10 -151°	0.099

### CC(C)/C=C\[C@H]1C[C@@H]1CN

conformer	shape	ΔE (eV)
1	C1-C2-C4-C5 100°; C4-C5-C6-C7 149°; C7-C8-C9-N10 -150°; C8-C9-N10-H26 -62°	0.000
2	C1-C2-C4-C5 -124°; C4-C5-C6-C7 -147°; C7-C8-C9-N10 81°; C8-C9-N10-H26 -54°	0.070
3	C1-C2-C4-C5 115°; C4-C5-C6-C7 -146°; C7-C8-C9-N10 85°; C8-C9-N10-H26 -178°	0.074
4	C1-C2-C4-C5 -116°; C4-C5-C6-C7 53°; C7-C8-C9-N10 80°; C8-C9-N10-H26 -53°	0.075
5	C1-C2-C4-C5 -118°; C4-C5-C6-C7 71°; C7-C8-C9-N10 -150°; C8-C9-N10-H26 -62°	0.078